## Calculated conformers (isolated molecules, atoms numbered as in the SMILES, hydrogens last, from a machine-learned potential, ±0.1 kcal/mol)

### CC(=O)OC[C@H](N)CC1CC1

conformer: shape | ΔE (kcal/mol)
1: C1-C2-O4-C5 180°; C2-O4-C5-C6 -86°; O4-C5-C6-N7 -62°; C5-C6-N7-H18 171°; C5-C6-C8-C9 180° | 0.00
2: C1-C2-O4-C5 180°; C2-O4-C5-C6 178°; O4-C5-C6-N7 65°; C5-C6-N7-H18 -64°; C5-C6-C8-C9 -59° | 0.32
3: C1-C2-O4-C5 -178°; C2-O4-C5-C6 110°; O4-C5-C6-N7 62°; C5-C6-N7-H18 -62°; C5-C6-C8-C9 -64° | 0.50
4: C1-C2-O4-C5 180°; C2-O4-C5-C6 179°; O4-C5-C6-N7 65°; C5-C6-N7-H18 -63°; C5-C6-C8-C9 -59° | 0.58
5: C1-C2-O4-C5 178°; C2-O4-C5-C6 84°; O4-C5-C6-N7 -174°; C5-C6-N7-H18 67°; C5-C6-C8-C9 -176° | 0.58

### CC(=O)OC[C@H](N)CCO

1: C1-C2-O4-C5 -178°; C2-O4-C5-C6 -101°; O4-C5-C6-N7 63°; C5-C6-N7-H17 -64°; C5-C6-C8-C9 -170°; hydrogen bond O10-H···N7 2.00 Å | 0.00
2: C1-C2-O4-C5 -177°; C2-O4-C5-C6 -102°; O4-C5-C6-N7 63°; C5-C6-N7-H17 53°; C5-C6-C8-C9 -171°; hydrogen bond O10-H···N7 2.01 Å | 0.02

### CC(=O)OC[C@H](N)CCc1ccccc1

1: C1-C2-O4-C5 -180°; C2-O4-C5-C6 179°; O4-C5-C6-N7 -58°; C5-C6-N7-H22 56°; C5-C6-C8-C9 -174° | 0.00
2: C1-C2-O4-C5 -178°; C2-O4-C5-C6 -178°; O4-C5-C6-N7 -61°; C5-C6-N7-H22 56°; C5-C6-C8-C9 -179° | 0.32
3: C1-C2-O4-C5 -180°; C2-O4-C5-C6 -86°; O4-C5-C6-N7 -62°; C5-C6-N7-H22 54°; C5-C6-C8-C9 -179° | 0.76
4: C1-C2-O4-C5 179°; C2-O4-C5-C6 -92°; O4-C5-C6-N7 -60°; C5-C6-N7-H22 -65°; C5-C6-C8-C9 -71° | 0.81
5: C1-C2-O4-C5 -180°; C2-O4-C5-C6 177°; O4-C5-C6-N7 67°; C5-C6-N7-H22 -66°; C5-C6-C8-C9 -58° | 1.16

### CC(=O)OC[C@H](N)CS(C)(=O)=O

1: C1-C2-O4-C5 178°; C2-O4-C5-C6 82°; O4-C5-C6-N7 -178°; C5-C6-N7-H19 -174°; C5-C6-C8-S9 -166°; hydrogen bond N7-H···O12 2.19 Å | 0.00
2: C1-C2-O4-C5 -179°; C2-O4-C5-C6 -178°; O4-C5-C6-N7 -63°; C5-C6-N7-H19 160°; C5-C6-C8-S9 175° | 0.36
3: C1-C2-O4-C5 -179°; C2-O4-C5-C6 -86°; O4-C5-C6-N7 -61°; C5-C6-N7-H19 44°; C5-C6-C8-S9 173° | 0.47
4: C1-C2-O4-C5 178°; C2-O4-C5-C6 -180°; O4-C5-C6-N7 66°; C5-C6-N7-H19 -178°; C5-C6-C8-S9 -161°; hydrogen bond N7-H···O11 2.28 Å | 0.85
5: C1-C2-O4-C5 178°; C2-O4-C5-C6 103°; O4-C5-C6-N7 58°; C5-C6-N7-H19 70°; C5-C6-C8-S9 -160° | 1.03

### CC(=O)OC[C@H](N)Cc1ccccc1

1: C1-C2-O4-C5 173°; C2-O4-C5-C6 -94°; O4-C5-C6-N7 57°; C5-C6-N7-H21 53°; C5-C6-C8-C9 -177° | 0.00
2: C1-C2-O4-C5 179°; C2-O4-C5-C6 177°; O4-C5-C6-N7 -178°; C5-C6-N7-H21 59°; C5-C6-C8-C9 61° | 0.14
3: C1-C2-O4-C5 180°; C2-O4-C5-C6 179°; O4-C5-C6-N7 -61°; C5-C6-N7-H21 -62°; C5-C6-C8-C9 65° | 0.21
4: C1-C2-O4-C5 178°; C2-O4-C5-C6 178°; O4-C5-C6-N7 63°; C5-C6-N7-H21 -180°; C5-C6-C8-C9 -175° | 0.25
5: C1-C2-O4-C5 -179°; C2-O4-C5-C6 -179°; O4-C5-C6-N7 -175°; C5-C6-N7-H21 -174°; C5-C6-C8-C9 -177° | 0.29

### CC(C)(C)C[C@H](N)CC(=O)O

1: C1-C2-C5-C6 55°; C2-C5-C6-N7 -90°; C5-C6-N7-H24 166°; C5-C6-C8-C9 54°; C6-C8-C9-O10 -137°; hydrogen bond O11-H···N7 1.80 Å | 0.00
2: C1-C2-C5-C6 172°; C2-C5-C6-N7 -87°; C5-C6-N7-H24 -51°; C5-C6-C8-C9 -173°; C6-C8-C9-O10 145°; hydrogen bond O11-H···N7 1.77 Å | 0.51
3: C1-C2-C5-C6 -44°; C2-C5-C6-N7 -60°; C5-C6-N7-H24 -61°; C5-C6-C8-C9 -175°; C6-C8-C9-O10 6° | 0.96
4: C1-C2-C5-C6 -55°; C2-C5-C6-N7 -145°; C5-C6-N7-H24 56°; C5-C6-C8-C9 -174°; C6-C8-C9-O10 -3° | 0.97
5: C1-C2-C5-C6 54°; C2-C5-C6-N7 -90°; C5-C6-N7-H24 57°; C5-C6-C8-C9 -70°; C6-C8-C9-O10 -15° | 1.72